**Conformers (computed, isolated molecules, atoms numbered as in the SMILES, hydrogens last, ±0.1 kcal/mol)**

CC(=O)c1cccc(NC(=O)N[C@H]2CCC[C@H](P(C)C)CCC2)c1:

conformer,shape,ΔE (kcal/mol)
1,C1-C2-C4-C5 -6°; C7-C8-N9-C10 -140°; C8-N9-C10-O11 179°; N9-C10-N12-C13 176°; C10-N12-C13-C14 160°,0.00
2,C1-C2-C4-C5 1°; C7-C8-N9-C10 -12°; C8-N9-C10-O11 5°; N9-C10-N12-C13 -171°; C10-N12-C13-C14 75°,0.29
3,C1-C2-C4-C5 7°; C7-C8-N9-C10 142°; C8-N9-C10-O11 -180°; N9-C10-N12-C13 -174°; C10-N12-C13-C14 73°,0.73
4,C1-C2-C4-C5 -179°; C7-C8-N9-C10 2°; C8-N9-C10-O11 1°; N9-C10-N12-C13 170°; C10-N12-C13-C14 159°,1.77
5,C1-C2-C4-C5 -3°; C7-C8-N9-C10 161°; C8-N9-C10-O11 0°; N9-C10-N12-C13 -173°; C10-N12-C13-C14 153°,1.80

SCC[C@@H](Cl)Cc1ccccc1:

conformer,shape,ΔE (kcal/mol)
1,H13-S1-C2-C3 64°; S1-C2-C3-C4 62°; C2-C3-C4-Cl5 65°; C3-C4-C6-C7 66°; C4-C6-C7-C8 -109°,0.00
2,H13-S1-C2-C3 -79°; S1-C2-C3-C4 58°; C2-C3-C4-Cl5 57°; C3-C4-C6-C7 65°; C4-C6-C7-C8 72°,0.04
3,H13-S1-C2-C3 -79°; S1-C2-C3-C4 58°; C2-C3-C4-Cl5 57°; C3-C4-C6-C7 -55°; C4-C6-C7-C8 -86°,0.65
4,H13-S1-C2-C3 66°; S1-C2-C3-C4 177°; C2-C3-C4-Cl5 64°; C3-C4-C6-C7 66°; C4-C6-C7-C8 75°,0.83
5,H13-S1-C2-C3 63°; S1-C2-C3-C4 179°; C2-C3-C4-Cl5 -63°; C3-C4-C6-C7 58°; C4-C6-C7-C8 69°,1.14